# Conformers (computed, isolated molecules, atoms numbered as in the SMILES, hydrogens last, ±0.4 kJ/mol)

## O=C(Nc1nnsc1C(F)F)[C@@H]1CCCC[C@@H]2CCCC[C@H]21

conformer  shape                                                                                                                 ΔE (kJ/mol)
1          O1-C2-N3-C4 7°; C2-N3-C4-N5 141°; S7-C8-C9-F10 9°; O1-C2-C12-C13 45°; C16 on C17 equatorial; C12 on C22 equatorial    0.00
2          O1-C2-N3-C4 5°; C2-N3-C4-N5 144°; S7-C8-C9-F10 8°; O1-C2-C12-C13 50°; C16 on C17 equatorial; C12 on C22 equatorial    0.28
3          O1-C2-N3-C4 6°; C2-N3-C4-N5 146°; S7-C8-C9-F10 4°; O1-C2-C12-C13 -140°; C16 on C17 equatorial; C12 on C22 equatorial  1.99
4          O1-C2-N3-C4 1°; C2-N3-C4-N5 144°; S7-C8-C9-F10 10°; O1-C2-C12-C13 84°                                                 10.49
5          O1-C2-N3-C4 4°; C2-N3-C4-N5 145°; S7-C8-C9-F10 8°; O1-C2-C12-C13 -97°                                                 17.34

## O=C(Nc1nnsc1C(F)F)[C@@H]1CCCC[C@H]2CCCC[C@@H]21

conformer  shape                                                                                                                   ΔE (kJ/mol)
1          O1-C2-N3-C4 6°; C2-N3-C4-N5 143°; S7-C8-C9-F10 124°; O1-C2-C12-C13 54°; C16 on C17 equatorial; C12 on C22 equatorial    0.00
2          O1-C2-N3-C4 6°; C2-N3-C4-N5 144°; S7-C8-C9-F10 123°; O1-C2-C12-C13 -161°; C16 on C17 equatorial; C12 on C22 equatorial  5.40
3          O1-C2-N3-C4 -5°; C2-N3-C4-N5 -147°; S7-C8-C9-F10 -5°; O1-C2-C12-C13 18°                                                 9.52
4          O1-C2-N3-C4 2°; C2-N3-C4-N5 145°; S7-C8-C9-F10 126°; O1-C2-C12-C13 89°                                                  21.18
5          O1-C2-N3-C4 2°; C2-N3-C4-N5 144°; S7-C8-C9-F10 9°; O1-C2-C12-C13 93°                                                    21.43

## O=C(Nc1nnsc1C(F)F)[C@@H]1CCCC[C@H]2CCCC[C@H]21

conformer  shape                                                                                                                ΔE (kJ/mol)
1          O1-C2-N3-C4 5°; C2-N3-C4-N5 142°; S7-C8-C9-F10 9°; O1-C2-C12-C13 66°; C16 on C17 equatorial; C12 on C22 axial        0.00
2          O1-C2-N3-C4 6°; C2-N3-C4-N5 142°; S7-C8-C9-F10 9°; O1-C2-C12-C13 59°; C16 on C17 equatorial; C12 on C22 axial        3.69
3          O1-C2-N3-C4 -5°; C2-N3-C4-N5 -144°; S7-C8-C9-F10 -125°; O1-C2-C12-C13 71°; C16 on C17 axial; C12 on C22 equatorial   4.74
4          O1-C2-N3-C4 -6°; C2-N3-C4-N5 -144°; S7-C8-C9-F10 -124°; O1-C2-C12-C13 112°; C16 on C17 axial; C12 on C22 equatorial  5.42
5          O1-C2-N3-C4 -16°; C2-N3-C4-N5 -139°; S7-C8-C9-F10 68°; O1-C2-C12-C13 118°; C16 on C17 axial; C12 on C22 equatorial   11.04

## O=C(Nc1nnsn1)[C@@]12CCCCC[C@@H]1CCOC2

conformer  shape                                                                                                                                         ΔE (kJ/mol)
1          O1-C2-N3-C4 -2°; C2-N3-C4-N5 -168°; O1-C2-C9-C10 -29°; hydrogen bond N3-H···O18 1.93 Å                                                        0.00
2          O1-C2-N3-C4 -1°; C2-N3-C4-N5 49°; O1-C2-C9-C10 -60°; C2 on C9 axial; C10 on C9 equatorial; C14 on C15 axial; hydrogen bond N3-H···O18 1.96 Å  4.08
3          O1-C2-N3-C4 -4°; C2-N3-C4-N5 37°; O1-C2-C9-C10 -34°; hydrogen bond N3-H···O18 1.93 Å                                                          6.55
4          O1-C2-N3-C4 -1°; C2-N3-C4-N5 167°; O1-C2-C9-C10 -5°; hydrogen bond N3-H···O18 1.96 Å                                                          11.06
5          O1-C2-N3-C4 2°; C2-N3-C4-N5 177°; O1-C2-C9-C10 -123°                                                                                          12.88

## O=C(Nc1nnsn1)[C@@H]1C[C@H]2OCCCC[C@H]2CN1

conformer  shape                                                                                                                ΔE (kJ/mol)
1          O1-C2-N3-C4 -1°; C2-N3-C4-N5 -179°; O1-C2-C9-C10 -26°; C2 on C9 equatorial; O12 on C11 axial; C16 on C17 equatorial  0.00
2          O1-C2-N3-C4 2°; C2-N3-C4-N5 178°; O1-C2-C9-C10 -84°; C2 on C9 equatorial; O12 on C11 axial; C16 on C17 equatorial    7.67
3          O1-C2-N3-C4 -4°; C2-N3-C4-N5 30°; O1-C2-C9-C10 -32°; C2 on C9 equatorial; O12 on C11 axial; C16 on C17 equatorial    7.68
4          O1-C2-N3-C4 177°; C2-N3-C4-N5 37°; O1-C2-C9-C10 6°; C2 on C9 equatorial; O12 on C11 axial; C16 on C17 equatorial     10.74
5          O1-C2-N3-C4 177°; C2-N3-C4-N5 11°; O1-C2-C9-C10 92°; C2 on C9 equatorial; O12 on C11 axial; C16 on C17 equatorial    13.56

## O=C(Nc1nnsn1)[C@@H]1NCCCO1

conformer  shape                                                                                                      ΔE (kJ/mol)
1          O1-C2-N3-C4 1°; C2-N3-C4-N5 175°; O1-C2-C9-N10 -52°; C2 on C9 equatorial                                   0.00
2          O1-C2-N3-C4 0°; C2-N3-C4-N5 -174°; O1-C2-C9-N10 147°; C2 on C9 axial                                       3.61
3          O1-C2-N3-C4 2°; C2-N3-C4-N5 -22°; O1-C2-C9-N10 -50°; C2 on C9 equatorial; hydrogen bond N3-H···O14 2.04 Å  6.91
4          O1-C2-N3-C4 -1°; C2-N3-C4-N5 30°; O1-C2-C9-N10 144°; C2 on C9 axial                                        10.38
5          O1-C2-N3-C4 176°; C2-N3-C4-N5 168°; O1-C2-C9-N10 111°; C2 on C9 axial                                      13.20